C54 fullerenes with a closed shell (machine-learned potential, ±17 kJ/mol), calculated

| cage | pairs of pentagons that share an edge | roundness (shortest over longest axis) | energy above the lowest C54 cage with a closed shell (kJ/mol) |
| --- | --- | --- | --- |
| C54 no. 96 | 12 | 0.65 | 666 |
| C54 no. 509 | 8 | 0.74 | 402 |
| C54 no. 248 | 10 | 0.72 | 474 |
| C54 no. 448 | 7 | 0.75 | 266 |
| C54 no. 526 | 7 | 0.79 | 288 |
| C54 no. 456 | 9 | 0.70 | 437 |
| C54 no. 429 | 7 | 0.73 | 263 |
| C54 no. 392 | 10 | 0.70 | 626 |

---

C60 fullerenes with a closed shell (from a machine-learned potential, ±0.17 eV)

cage          pairs of pentagons that share an edge  roundness (shortest over longest axis)  energy above the lowest C60 cage with a closed shell (eV)
C60 no. 1185  7                                      0.71                                    7.17
C60 no. 1037  8                                      0.69                                    8.66
C60 no. 1209  7                                      0.71                                    7.07
C60 no. 92    12                                     0.58                                    11.15

---

Isomers of C58 with a closed shell (from a machine-learned potential, ±4 kcal/mol)

cage          pairs of pentagons that share an edge  roundness (shortest over longest axis)  energy above the lowest C58 cage with a closed shell (kcal/mol)
C58 no. 1196  4                                      0.85                                    6.9
C58 no. 606   6                                      0.76                                    44.8
C58 no. 1167  6                                      0.84                                    46.7
C58 no. 1075  6                                      0.74                                    50.6
C58 no. 1080  6                                      0.80                                    54.8
C58 no. 769   6                                      0.71                                    54.8
C58 no. 594   7                                      0.76                                    56.3
C58 no. 914   7                                      0.81                                    58.2
C58 no. 980   6                                      0.73                                    59.0
C58 no. 1027  7                                      0.77                                    66.8
C58 no. 684   7                                      0.73                                    69.5
C58 no. 692   8                                      0.74                                    78.5
C58 no. 655   8                                      0.73                                    82.7
C58 no. 1068  7                                      0.75                                    85.1
C58 no. 287   8                                      0.65                                    85.8
C58 no. 840   8                                      0.73                                    88.6
C58 no. 535   8                                      0.72                                    92.9
C58 no. 193   9                                      0.72                                    97.6
C58 no. 522   8                                      0.69                                    98.0
C58 no. 536   8                                      0.68                                    104.7
C58 no. 795   8                                      0.67                                    104.9
C58 no. 255   9                                      0.64                                    108.1
C58 no. 238   9                                      0.64                                    108.5
C58 no. 903   8                                      0.67                                    128.8
C58 no. 755   10                                     0.68                                    128.9
C58 no. 359   10                                     0.64                                    135.8
C58 no. 203   10                                     0.59                                    139.0
C58 no. 86    11                                     0.60                                    160.8
C58 no. 849   10                                     0.63                                    162.9
C58 no. 867   9                                      0.61                                    164.9